Conformers, calculated (gas phase, atoms numbered as in the SMILES, hydrogens last, machine-learned potential, ±0.4 kJ/mol)

**CO[C@H]1N[C@@H]([N+](=O)[O-])OC[C@@H]1OCc1nnncc1S**

| conformer | shape | relative energy (kJ/mol) |
| --- | --- | --- |
| 1 | C1-O2-C3-N4 71°; N4-C5-N6-O7 44°; C10-C11-O12-C13 143°; C11-O12-C13-C14 -73°; O12-C13-C14-N15 121°; O2 on C3 equatorial; N6 on C5 equatorial; O12 on C11 equatorial | 0.0 |
| 2 | C1-O2-C3-N4 72°; N4-C5-N6-O7 44°; C10-C11-O12-C13 84°; C11-O12-C13-C14 168°; O12-C13-C14-N15 119° | 4.3 |
| 3 | C1-O2-C3-N4 74°; N4-C5-N6-O7 -138°; C10-C11-O12-C13 93°; C11-O12-C13-C14 72°; O12-C13-C14-N15 -127° | 5.7 |
| 4 | C1-O2-C3-N4 71°; N4-C5-N6-O7 -137°; C10-C11-O12-C13 -96°; C11-O12-C13-C14 74°; O12-C13-C14-N15 -119°; O2 on C3 equatorial; N6 on C5 equatorial; O12 on C11 equatorial | 8.4 |
| 5 | C1-O2-C3-N4 72°; N4-C5-N6-O7 -139°; C10-C11-O12-C13 175°; C11-O12-C13-C14 176°; O12-C13-C14-N15 -119° | 8.6 |

**COC(=O)[C@H]1CCCN1C(=O)Nc1coc2c1CC[C@H]1NCC[C@@H]21**

| conformer | shape | relative energy (kJ/mol) |
| --- | --- | --- |
| 1 | C1-O2-C3-O4 -2°; O2-C3-C5-C6 94°; C8-N9-C10-O11 163°; N9-C10-N12-C13 -176°; C10-N12-C13-C14 -4° | 0.0 |
| 2 | C1-O2-C3-O4 5°; O2-C3-C5-C6 -92°; C8-N9-C10-O11 164°; N9-C10-N12-C13 -177°; C10-N12-C13-C14 -2° | 2.7 |
| 3 | C1-O2-C3-O4 -4°; O2-C3-C5-C6 105°; C8-N9-C10-O11 178°; N9-C10-N12-C13 179°; C10-N12-C13-C14 4° | 3.5 |
| 4 | C1-O2-C3-O4 -2°; O2-C3-C5-C6 95°; C8-N9-C10-O11 164°; N9-C10-N12-C13 -177°; C10-N12-C13-C14 1° | 3.7 |
| 5 | C1-O2-C3-O4 3°; O2-C3-C5-C6 -34°; C8-N9-C10-O11 12°; N9-C10-N12-C13 -176°; C10-N12-C13-C14 -6°; hydrogen bond N12-H···O4 2.02 Å | 4.9 |

**COC(=O)[C@H]1CCCN1C(=O)Nc1coc2c1CC[C@@H]1NCC[C@H]21**

| conformer | shape | relative energy (kJ/mol) |
| --- | --- | --- |
| 1 | C1-O2-C3-O4 2°; O2-C3-C5-C6 -22°; C8-N9-C10-O11 7°; N9-C10-N12-C13 -177°; C10-N12-C13-C14 -6°; hydrogen bond N12-H···O4 2.00 Å | 0.0 |
| 2 | C1-O2-C3-O4 2°; O2-C3-C5-C6 -22°; C8-N9-C10-O11 7°; N9-C10-N12-C13 -176°; C10-N12-C13-C14 -7°; hydrogen bond N12-H···O4 2.01 Å | 4.6 |
| 3 | C1-O2-C3-O4 -3°; O2-C3-C5-C6 168°; C8-N9-C10-O11 7°; N9-C10-N12-C13 -175°; C10-N12-C13-C14 -8° | 5.9 |
| 4 | C1-O2-C3-O4 5°; O2-C3-C5-C6 -92°; C8-N9-C10-O11 164°; N9-C10-N12-C13 -176°; C10-N12-C13-C14 -4° | 7.0 |
| 5 | C1-O2-C3-O4 -1°; O2-C3-C5-C6 38°; C8-N9-C10-O11 3°; N9-C10-N12-C13 -179°; C10-N12-C13-C14 -7°; hydrogen bond N12-H···O4 1.96 Å | 7.4 |

**COC(=O)[C@H]1CCCN1C(=O)Nc1coc2c1CC[C@@H]1NCC[C@@H]21**

| conformer | shape | relative energy (kJ/mol) |
| --- | --- | --- |
| 1 | C1-O2-C3-O4 2°; O2-C3-C5-C6 -22°; C8-N9-C10-O11 7°; N9-C10-N12-C13 -177°; C10-N12-C13-C14 -4°; hydrogen bond N12-H···O4 2.01 Å | 0.0 |
| 2 | C1-O2-C3-O4 -4°; O2-C3-C5-C6 167°; C8-N9-C10-O11 7°; N9-C10-N12-C13 -176°; C10-N12-C13-C14 -6° | 2.2 |
| 3 | C1-O2-C3-O4 -2°; O2-C3-C5-C6 94°; C8-N9-C10-O11 164°; N9-C10-N12-C13 -176°; C10-N12-C13-C14 -1° | 3.3 |
| 4 | C1-O2-C3-O4 -1°; O2-C3-C5-C6 40°; C8-N9-C10-O11 2°; N9-C10-N12-C13 -178°; C10-N12-C13-C14 -8°; hydrogen bond N12-H···O4 1.96 Å | 6.7 |
| 5 | C1-O2-C3-O4 -3°; O2-C3-C5-C6 106°; C8-N9-C10-O11 -179°; N9-C10-N12-C13 179°; C10-N12-C13-C14 1° | 7.3 |

**C[Si](C)(CB(O)O)c1ccnc2cc(CN)cc(S)c12**

| conformer | shape | relative energy (kJ/mol) |
| --- | --- | --- |
| 1 | C1-Si2-C4-B5 94°; Si2-C4-B5-O6 -83°; C4-B5-O6-H29 177°; C4-B5-O7-H30 -1°; C1-Si2-C8-C9 -6° | 0.0 |
| 2 | C1-Si2-C4-B5 -126°; Si2-C4-B5-O6 40°; C4-B5-O6-H29 -8°; C4-B5-O7-H30 -176°; C1-Si2-C8-C9 8° | 3.3 |
| 3 | C1-Si2-C4-B5 58°; Si2-C4-B5-O6 -65°; C4-B5-O6-H29 2°; C4-B5-O7-H30 -179°; C1-Si2-C8-C9 -123° | 3.6 |
| 4 | C1-Si2-C4-B5 75°; Si2-C4-B5-O6 -73°; C4-B5-O6-H29 179°; C4-B5-O7-H30 2°; C1-Si2-C8-C9 -124° | 10.8 |
| 5 | C1-Si2-C4-B5 97°; Si2-C4-B5-O6 104°; C4-B5-O6-H29 -177°; C4-B5-O7-H30 177°; C1-Si2-C8-C9 -8° | 12.7 |

**C=C/C(Cc1ccc(N)cc1)=N\O**

| conformer | shape | relative energy (kJ/mol) |
| --- | --- | --- |
| 1 | C1-C2-C3-C4 -2°; C2-C3-C4-C5 71°; C3-C4-C5-C6 47°; C7-C8-N9-H21 156°; C3-N12-O13-H25 179° | 0.0 |
| 2 | C1-C2-C3-C4 0°; C2-C3-C4-C5 -71°; C3-C4-C5-C6 -50°; C7-C8-N9-H21 27°; C3-N12-O13-H25 -179° | 0.0 |